## Electron affinities of radicals, computed (gas phase, 298.15 K, ±1.9 kJ/mol)

radical,anion,electron affinity (kJ/mol)
CS(=O)[CH]PBr,CS(=O)[CH-]PBr,298.2
[CH2]S(=O)PCCC(=O)O,[CH2-]S(=O)PCCC(=O)O,251.2
CS(=O)PC[CH]C(=O)O,CS(=O)PC[CH-]C(=O)O,210.6
CS(=O)PCCC([O])=O,CS(=O)PCCC(=O)[O-],390.8
[CH2]C(=O)PCSC,[CH2-]C(=O)PCSC,228.9
CSCPCC[O],CSCPCC[O-],234.4